Bonds broken and formed (calculated, isolated molecules, 298.15 K, bond dissociation enthalpies in kJ/mol, ±1.8 kJ/mol)

N#CCC=CN + C -> CN + C=CCC#N; broken N-C in N#CCC=CN 434.8, C-H in C 438.0; formed N-C in CN 352.4, C-H in C=CCC#N 470.3; ΔH 872.8 - 822.7 = 50.1 kJ/mol